A relaxed molecule, calculated positions (Å). Atoms in the order of the SMILES, hydrogens last

atom x y z
C1 -2.448 1.830 1.638
C2 -3.100 0.729 1.268
O3 -2.685 -0.248 0.419
C4 -1.417 -0.051 -0.205
C5 -1.388 -1.064 -1.310
C6 -0.866 -0.932 -2.534
C7 -0.217 0.292 -3.044
O8 0.026 1.298 -2.418
O9 0.089 0.148 -4.343
C10 0.732 1.285 -4.928
C11 -0.268 -0.301 0.749
C12 0.923 0.403 0.611
C13 1.995 0.140 1.459
C14 1.901 -0.824 2.459
C15 3.048 -1.099 3.389
C16 0.700 -1.523 2.589
C17 -0.372 -1.271 1.745
H18 -2.941 2.507 2.314
H19 -1.448 2.072 1.312
H20 -4.091 0.502 1.635
H21 -1.355 0.960 -0.605
H22 -1.835 -2.015 -1.043
H23 -0.909 -1.758 -3.229
H24 0.898 1.023 -5.967
H25 1.675 1.483 -4.425
H26 0.095 2.162 -4.848
H27 1.011 1.151 -0.166
H28 2.915 0.699 1.343
H29 3.294 -2.160 3.403
H30 2.800 -0.807 4.410
H31 3.937 -0.547 3.088
H32 0.604 -2.274 3.364
H33 -1.301 -1.811 1.868

SMILES: C=CO[C@H](/C=C\C(=O)OC)c1ccc(C)cc1